**Calculated conformers (gas phase, atoms numbered as in the SMILES, hydrogens last, from a machine-learned potential, ±0.1 kcal/mol)**

CC(=O)N[C@@]1(C(N)=O)CCCC[C@@H]1S(C)(=O)=O

conformer  shape                                                                                                                                                                                        energy above the lowest (kcal/mol)
1          C1-C2-N4-C5 -162°; C2-N4-C5-C6 -178°; N4-C5-C6-N7 34°; C5-C6-N7-H22 176°; C12-C13-S14-C15 -30°; N4 on C5 equatorial; C6 on C5 axial; S14 on C13 equatorial; hydrogen bond N4-H···O16 2.11 Å  0.00
2          C1-C2-N4-C5 -172°; C2-N4-C5-C6 164°; N4-C5-C6-N7 -41°; C5-C6-N7-H22 -22°; C12-C13-S14-C15 88°; N4 on C5 equatorial; C6 on C5 axial; S14 on C13 equatorial; hydrogen bond N7-H···O16 2.01 Å   1.22
3          C1-C2-N4-C5 -176°; C2-N4-C5-C6 -76°; N4-C5-C6-N7 67°; C5-C6-N7-H22 -173°; C12-C13-S14-C15 -62°; hydrogen bond N4-H···O17 1.84 Å; hydrogen bond N7-H···O3 1.87 Å                              2.48
4          C1-C2-N4-C5 180°; C2-N4-C5-C6 175°; N4-C5-C6-N7 -29°; C5-C6-N7-H22 -174°; C12-C13-S14-C15 -43°; N4 on C5 equatorial; C6 on C5 axial; S14 on C13 equatorial; hydrogen bond N7-H···O17 2.01 Å  3.33
5          C1-C2-N4-C5 -169°; C2-N4-C5-C6 -59°; N4-C5-C6-N7 -41°; C5-C6-N7-H22 170°; C12-C13-S14-C15 165°; N4 on C5 axial; C6 on C5 equatorial; S14 on C13 axial                                        6.41

CC(=O)NC1([C@@H](O)Cc2cccc(C)c2)CCC1

conformer  shape                                                                                                                      energy above the lowest (kcal/mol)
1          C1-C2-N4-C5 -179°; C2-N4-C5-C6 78°; N4-C5-C6-O7 -55°; C5-C6-O7-H24 -12°; C5-C6-C8-C9 -52°; hydrogen bond O7-H···O3 1.86 Å  0.00
2          C1-C2-N4-C5 178°; C2-N4-C5-C6 64°; N4-C5-C6-O7 -86°; C5-C6-O7-H24 45°; C5-C6-C8-C9 55°; hydrogen bond O7-H···O3 1.83 Å     0.32
3          C1-C2-N4-C5 -179°; C2-N4-C5-C6 74°; N4-C5-C6-O7 -56°; C5-C6-O7-H24 -8°; C5-C6-C8-C9 -56°; hydrogen bond O7-H···O3 1.84 Å   0.65
4          C1-C2-N4-C5 172°; C2-N4-C5-C6 63°; N4-C5-C6-O7 -84°; C5-C6-O7-H24 46°; C5-C6-C8-C9 164°; hydrogen bond O7-H···O3 1.80 Å    1.68
5          C1-C2-N4-C5 175°; C2-N4-C5-C6 65°; N4-C5-C6-O7 -83°; C5-C6-O7-H24 43°; C5-C6-C8-C9 165°; hydrogen bond O7-H···O3 1.81 Å    2.50

CC(=O)N[C@@]1(C)[C@H](C)c2ccc(S(C)(=O)=O)cc2N(CO)[C@@H]1NN

conformer  shape                                                                                                                              energy above the lowest (kcal/mol)
1          C1-C2-N4-C5 172°; C2-N4-C5-C6 65°; C11-C12-S13-C14 96°; C18-N19-C20-O21 -75°; N19-C20-O21-H44 -54°                                 0.00
2          C1-C2-N4-C5 168°; C2-N4-C5-C6 168°; C11-C12-S13-C14 93°; C18-N19-C20-O21 70°; N19-C20-O21-H44 72°                                  0.37
3          C1-C2-N4-C5 172°; C2-N4-C5-C6 75°; C11-C12-S13-C14 93°; C18-N19-C20-O21 76°; N19-C20-O21-H44 74°; hydrogen bond O21-H···O3 2.21 Å  2.75
4          C1-C2-N4-C5 -168°; C2-N4-C5-C6 -34°; C11-C12-S13-C14 93°; C18-N19-C20-O21 73°; N19-C20-O21-H44 74°                                 6.26
5          C1-C2-N4-C5 -170°; C2-N4-C5-C6 -33°; C11-C12-S13-C14 -89°; C18-N19-C20-O21 74°; N19-C20-O21-H44 73°                                6.80

CC(=O)N[C@]1(C)[C@H](C)c2ccc(S(C)(=O)=O)cc2N(CO)[C@@H]1NN

conformer  shape                                                                                                                                  energy above the lowest (kcal/mol)
1          C1-C2-N4-C5 176°; C2-N4-C5-C6 64°; C11-C12-S13-C14 -87°; C18-N19-C20-O21 -74°; N19-C20-O21-H44 167°; hydrogen bond N24-H···O21 2.16 Å  0.00
2          C1-C2-N4-C5 175°; C2-N4-C5-C6 65°; C11-C12-S13-C14 -85°; C18-N19-C20-O21 -79°; N19-C20-O21-H44 168°; hydrogen bond N23-H···O21 2.25 Å  1.21
3          C1-C2-N4-C5 -173°; C2-N4-C5-C6 48°; C11-C12-S13-C14 84°; C18-N19-C20-O21 -90°; N19-C20-O21-H44 87°; hydrogen bond N24-H···O21 2.13 Å   1.75
4          C1-C2-N4-C5 -173°; C2-N4-C5-C6 -47°; C11-C12-S13-C14 98°; C18-N19-C20-O21 70°; N19-C20-O21-H44 72°; hydrogen bond N23-H···O3 2.14 Å    2.84
5          C1-C2-N4-C5 177°; C2-N4-C5-C6 35°; C11-C12-S13-C14 96°; C18-N19-C20-O21 68°; N19-C20-O21-H44 69°                                       4.07

CC(=O)N[C@@]1(C)C[C@@H](N(C)[C@@H]2CC[C@@H](S(N)(=O)=O)S2)CN1

conformer  shape                                                                                                                            energy above the lowest (kcal/mol)
1          C1-C2-N4-C5 175°; C2-N4-C5-C6 73°; C7-C8-N9-C10 -66°; C8-N9-C11-C12 -178°; C13-C14-S15-N16 63°; hydrogen bond N21-H···O3 2.22 Å  0.00
2          C1-C2-N4-C5 178°; C2-N4-C5-C6 72°; C7-C8-N9-C10 -66°; C8-N9-C11-C12 -177°; C13-C14-S15-N16 67°; hydrogen bond N21-H···O3 2.22 Å  1.24
3          C1-C2-N4-C5 176°; C2-N4-C5-C6 -67°; C7-C8-N9-C10 47°; C8-N9-C11-C12 -171°; C13-C14-S15-N16 176°                                  2.12
4          C1-C2-N4-C5 178°; C2-N4-C5-C6 -69°; C7-C8-N9-C10 -172°; C8-N9-C11-C12 -165°; C13-C14-S15-N16 62°                                 3.05
5          C1-C2-N4-C5 177°; C2-N4-C5-C6 -179°; C7-C8-N9-C10 43°; C8-N9-C11-C12 54°; C13-C14-S15-N16 176°                                   3.47

CC(=O)N[C@@]1(C)C[C@@H](N(C)[C@@H]2CC[C@H](S(N)(=O)=O)S2)CN1

conformer  shape                                                                                                                            energy above the lowest (kcal/mol)
1          C1-C2-N4-C5 178°; C2-N4-C5-C6 -69°; C7-C8-N9-C10 175°; C8-N9-C11-C12 -78°; C13-C14-S15-N16 -172°                                 0.00
2          C1-C2-N4-C5 -168°; C2-N4-C5-C6 178°; C7-C8-N9-C10 81°; C8-N9-C11-C12 65°; C13-C14-S15-N16 66°                                    0.86
3          C1-C2-N4-C5 176°; C2-N4-C5-C6 -68°; C7-C8-N9-C10 69°; C8-N9-C11-C12 -51°; C13-C14-S15-N16 -76°; hydrogen bond N16-H···N9 2.24 Å  2.33
4          C1-C2-N4-C5 179°; C2-N4-C5-C6 -69°; C7-C8-N9-C10 176°; C8-N9-C11-C12 -73°; C13-C14-S15-N16 66°                                   2.83
5          C1-C2-N4-C5 176°; C2-N4-C5-C6 -69°; C7-C8-N9-C10 -89°; C8-N9-C11-C12 -96°; C13-C14-S15-N16 66°                                   2.97